Bond lengths and angles, computed (isolated molecules, atoms numbered as in the SMILES, hydrogens last)

**O=C1O[C@H](Cc2ccccc2)C[C@H]1[N+](=O)[O-]**

bond: length (Å)
O1=C2: 1.191
C2-O3: 1.348
O3-C4: 1.442
C4-C5: 1.528
C5-C6: 1.503
C6:C7: 1.395
C7:C8: 1.391
C8:C9: 1.391
C9:C10: 1.391
C10:C11: 1.390
C4-C12: 1.535
C12-C13: 1.515
C13-N14: 1.495
N14=O15: 1.221
N14-O16: 1.218
C13-C2: 1.530
C11:C6: 1.397
C4-H17: 1.088
C5-H18: 1.092
C5-H19: 1.090
C7-H20: 1.083
C8-H21: 1.081
C9-H22: 1.080
C10-H23: 1.081
C11-H24: 1.082
C12-H25: 1.086
C12-H26: 1.088
C13-H27: 1.086

angle: value (degrees)
O1-C2-O3: 124.0
O1-C2-C13: 127.2
O3-C2-C13: 108.9
C2-O3-C4: 111.9
O3-C4-C5: 109.5
O3-C4-C12: 105.0
C5-C4-C12: 115.1
C4-C5-C6: 112.9
C5-C6-C7: 120.7
C5-C6-C11: 120.4
C7-C6-C11: 118.7
C6-C7-C8: 120.8
C7-C8-C9: 120.0
C8-C9-C10: 119.7

**O=C1O[C@H](Cc2ccccc2)C[C@@H]1[N+](=O)[O-]**

bond: length (Å)
O1=C2: 1.190
C2-O3: 1.347
O3-C4: 1.446
C4-C5: 1.516
C5-C6: 1.505
C6:C7: 1.395
C7:C8: 1.390
C8:C9: 1.391
C9:C10: 1.390
C10:C11: 1.391
C4-C12: 1.528
C12-C13: 1.512
C13-N14: 1.493
N14=O15: 1.220
N14-O16: 1.218
C13-C2: 1.532
C11:C6: 1.394
C4-H17: 1.093
C5-H18: 1.090
C5-H19: 1.091
C7-H20: 1.083
C8-H21: 1.081
C9-H22: 1.080
C10-H23: 1.081
C11-H24: 1.083
C12-H25: 1.086
C12-H26: 1.090
C13-H27: 1.087

angle: value (degrees)
O1-C2-O3: 124.4
O1-C2-C13: 127.3
O3-C2-C13: 108.3
C2-O3-C4: 111.2
O3-C4-C5: 108.9
O3-C4-C12: 104.9
C5-C4-C12: 114.9
C4-C5-C6: 110.3
C5-C6-C7: 120.2
C5-C6-C11: 121.0
C7-C6-C11: 118.8
C6-C7-C8: 120.7
C7-C8-C9: 120.0
C8-C9-C10: 119.7